## Bond strengths (computed, gas phase, 298.15 K, from a machine-learned potential, ±2 kJ/mol)

### CC(C)c1cocc1-c1ccccc1

bond: radicals formed; bond dissociation enthalpy (kJ/mol)
C-C: CC(C)c1[c]coc1 + phenyl radical, [c]1ccccc1; 516.3
C-H: CC(C)c1[c]occ1-c1ccccc1 + hydrogen atom, [H]; 498.2
C-H: CC(C)c1co[c]c1-c1ccccc1 + hydrogen atom, [H]; 496.5
C-H: CC(C)c1cocc1-c1cc[c]cc1 + hydrogen atom, [H]; 472.5
C-H: CC(C)c1cocc1-c1c[c]ccc1 + hydrogen atom, [H]; 470.8
C-H: CC(C)c1cocc1-c1[c]cccc1 + hydrogen atom, [H]; 466.9
C-C: isopropyl radical, C[CH]C + [c]1cocc1-c1ccccc1; 447.0
C-H: [CH2]C(C)c1cocc1-c1ccccc1 + hydrogen atom, [H]; 424.9
C-H: C[C](C)c1cocc1-c1ccccc1 + hydrogen atom, [H]; 368.0
C-C: methyl radical, [CH3] + C[CH]c1cocc1-c1ccccc1; 320.8

### CC(C)c1cocc1Br

C-H: CC(C)c1co[c]c1Br + hydrogen atom, [H]; 506.6
C-H: CC(C)c1[c]occ1Br + hydrogen atom, [H]; 501.1
C-C: isopropyl radical, C[CH]C + Brc1[c]coc1; 459.7
C-H: [CH2]C(C)c1cocc1Br + hydrogen atom, [H]; 426.1
C-H: C[C](C)c1cocc1Br + hydrogen atom, [H]; 373.2
C-Br: CC(C)c1[c]coc1 + bromine atom, [Br]; 360.8
C-C: methyl radical, [CH3] + C[CH]c1cocc1Br; 322.8